Conformers of CC(=O)CC(=O)SCC(N)=O (calculated, isolated molecules, atoms numbered as in the SMILES, hydrogens last, ±0.4 kJ/mol):

conformer	shape	ΔE (kJ/mol)
1	C1-C2-C4-C5 -79°; C2-C4-C5-O6 64°; C4-C5-S7-C8 -178°; C5-S7-C8-C9 -88°; S7-C8-C9-N10 83°; hydrogen bond N10-H···O6 2.10 Å	0.00
2	C1-C2-C4-C5 175°; C2-C4-C5-O6 -78°; C4-C5-S7-C8 -177°; C5-S7-C8-C9 88°; S7-C8-C9-N10 -80°; hydrogen bond N10-H···O6 2.11 Å	0.50
3	C1-C2-C4-C5 172°; C2-C4-C5-O6 -83°; C4-C5-S7-C8 -173°; C5-S7-C8-C9 -88°; S7-C8-C9-N10 82°; hydrogen bond N10-H···O6 2.07 Å	1.61